Bond dissociation enthalpies, computed (isolated molecules, 298.15 K, ±2 kJ/mol)

COC1CCCC1C(F)(F)F

bond: radicals formed; bond dissociation enthalpy (kJ/mol)
C-F: COC1CCCC1[C](F)F + [F]; 533.8
C-C: COC1[CH]CCC1 + F[C](F)F; 418.5
C-H: COC1CCC[C]1C(F)(F)F + [H]; 415.4
C-H: COC1[CH]CCC1C(F)(F)F + [H]; 415.1
C-H: COC1C[CH]CC1C(F)(F)F + [H]; 412.8
C-H: COC1CC[CH]C1C(F)(F)F + [H]; 412.2
C-H: [CH2]OC1CCCC1C(F)(F)F + [H]; 401.1
C-H: CO[C]1CCCC1C(F)(F)F + [H]; 396.3
C-O: C[O] + FC(F)(F)C1[CH]CCC1; 355.2
C-O: [CH3] + [O]C1CCCC1C(F)(F)F; 354.3

COC1CCCC1C(N)=O

N-H: COC1CCCC1C([NH])=O + [H]; 475.3
C-N: COC1CCCC1[C]=O + [NH2]; 421.0
C-H: COC1C[CH]CC1C(N)=O + [H]; 413.2
C-H: COC1[CH]CCC1C(N)=O + [H]; 409.1
C-H: COC1CC[CH]C1C(N)=O + [H]; 408.5
C-H: [CH2]OC1CCCC1C(N)=O + [H]; 403.9
C-H: CO[C]1CCCC1C(N)=O + [H]; 393.1
C-H: COC1CCC[C]1C(N)=O + [H]; 381.4
C-C: COC1[CH]CCC1 + N[C]=O; 365.6
C-O: C[O] + NC(=O)C1[CH]CCC1; 361.3
C-O: [CH3] + NC(=O)C1CCCC1[O]; 351.0

COC1CCCC1C1CC1

C-H: COC1CCCC1C1[CH]C1 + [H]; 454.9
C-H: COC1CCCC1[C]1CC1 + [H]; 443.8
C-H: COC1[CH]CCC1C1CC1 + [H]; 408.2
C-H: COC1CC[CH]C1C1CC1 + [H]; 407.6
C-H: COC1C[CH]CC1C1CC1 + [H]; 405.2
C-C: COC1[CH]CCC1 + [CH]1CC1; 404.1
C-H: [CH2]OC1CCCC1C1CC1 + [H]; 398.9
C-H: CO[C]1CCCC1C1CC1 + [H]; 394.8
C-H: COC1CCC[C]1C1CC1 + [H]; 392.1
C-O: C[O] + [CH]1CCCC1C1CC1; 352.5
C-O: [CH3] + [O]C1CCCC1C1CC1; 343.2

COC1CCCC1C=[N+]=[N-]

C-H: COC1[CH]CCC1C=[N+]=[N-] + [H]; 409.5
C-H: COC1CC[CH]C1C=[N+]=[N-] + [H]; 405.7
C-H: COC1C[CH]CC1C=[N+]=[N-] + [H]; 404.5
C-H: [CH2]OC1CCCC1C=[N+]=[N-] + [H]; 399.9
C-H: COC1CCCC1[C]=[N+]=[N-] + [H]; 398.4
C-H: CO[C]1CCCC1C=[N+]=[N-] + [H]; 395.0
C-O: C[O] + [N-]=[N+]=CC1[CH]CCC1; 353.2
C-C: COC1[CH]CCC1 + [CH]=[N+]=[N-]; 352.9
C-O: [CH3] + [N-]=[N+]=CC1CCCC1[O]; 343.4
C-H: COC1CCC[C]1C=[N+]=[N-] + [H]; 335.1

COC1CCCC1CN

N-H: COC1CCCC1C[NH] + [H]; 418.7
C-H: COC1[CH]CCC1CN + [H]; 406.4
C-H: COC1CC[CH]C1CN + [H]; 406.1
C-H: COC1C[CH]CC1CN + [H]; 405.8
C-H: COC1CCC[C]1CN + [H]; 399.6
C-H: [CH2]OC1CCCC1CN + [H]; 396.3
C-H: CO[C]1CCCC1CN + [H]; 395.4
C-H: COC1CCCC1[CH]N + [H]; 385.3
C-N: [CH2]C1CCCC1OC + [NH2]; 361.0
C-O: C[O] + NCC1[CH]CCC1; 354.7
C-O: [CH3] + NCC1CCCC1[O]; 346.0
C-C: COC1[CH]CCC1 + [CH2]N; 337.3

COC1CCCC1Cc1ccccc1

C-H: COC1CCCC1Cc1cc[c]cc1 + [H]; 471.9
C-H: COC1CCCC1Cc1[c]cccc1 + [H]; 471.0
C-H: COC1CCCC1Cc1c[c]ccc1 + [H]; 469.7
C-C: [CH2]C1CCCC1OC + [c]1ccccc1; 436.2
C-H: COC1CC[CH]C1Cc1ccccc1 + [H]; 408.2
C-H: COC1[CH]CCC1Cc1ccccc1 + [H]; 407.2
C-H: COC1CCC[C]1Cc1ccccc1 + [H]; 404.2
C-H: COC1C[CH]CC1Cc1ccccc1 + [H]; 404.1
C-H: [CH2]OC1CCCC1Cc1ccccc1 + [H]; 399.7
C-H: CO[C]1CCCC1Cc1ccccc1 + [H]; 395.5
C-H: COC1CCCC1[CH]c1ccccc1 + [H]; 371.1
C-O: C[O] + [CH]1CCCC1Cc1ccccc1; 358.3
C-O: [CH3] + [O]C1CCCC1Cc1ccccc1; 348.9
C-C: COC1[CH]CCC1 + [CH2]c1ccccc1; 320.7

COC1CCCC1N

N-H: COC1CCCC1[NH] + [H]; 420.6
C-H: COC1CC[CH]C1N + [H]; 406.7
C-H: COC1[CH]CCC1N + [H]; 406.4
C-H: COC1C[CH]CC1N + [H]; 403.6
C-H: [CH2]OC1CCCC1N + [H]; 399.7
C-H: CO[C]1CCCC1N + [H]; 396.7
C-H: COC1CCC[C]1N + [H]; 378.4
C-N: COC1[CH]CCC1 + [NH2]; 356.5
C-O: C[O] + NC1[CH]CCC1; 355.9
C-O: [CH3] + NC1CCCC1[O]; 341.0

COC1CCCC1P(=O)(OC)OC

O-P: COC1CCCC1[P](=O)OC + C[O]; 459.3
C-H: [CH2]OP(=O)(OC)C1CCCC1OC + [H]; 412.9
C-H: COC1[CH]CCC1P(=O)(OC)OC + [H]; 410.0
C-H: COC1C[CH]CC1P(=O)(OC)OC + [H]; 405.4
C-H: COC1CC[CH]C1P(=O)(OC)OC + [H]; 402.8
C-H: [CH2]OC1CCCC1P(=O)(OC)OC + [H]; 400.5
C-H: COC1CCC[C]1P(=O)(OC)OC + [H]; 396.1
C-H: CO[C]1CCCC1P(=O)(OC)OC + [H]; 389.9
C-P: COC1[CH]CCC1 + CO[P](=O)OC; 377.1
C-O: COC1CCCC1P([O])(=O)OC + [CH3]; 374.5
C-O: C[O] + COP(=O)(OC)C1[CH]CCC1; 352.0
C-O: [CH3] + COP(=O)(OC)C1CCCC1[O]; 350.4